## Computed electron affinities of radicals (gas phase, 298.15 K, machine-learned potential, ±3 kJ/mol)

| radical | anion | electron affinity (kJ/mol) |
| --- | --- | --- |
| COC(=O)[C]1CCC(C(C)=O)C(CN)C1 | COC(=O)[C-]1CCC(C(C)=O)C(CN)C1 | 155.6 |
| COC(=O)C1CC[C](C(C)=O)C(CN)C1 | COC(=O)C1CC[C-](C(C)=O)C(CN)C1 | 169.5 |
| [CH2]C(=O)C1CCC(C(=O)OC)CC1CN | [CH2-]C(=O)C1CCC(C(=O)OC)CC1CN | 196.6 |
| COC(=O)[C]1CCC(C(C)C)C([N+](=O)[O-])C1 | COC(=O)[C-]1CCC(C(C)C)C([N+](=O)[O-])C1 | 201.4 |